# Conformers of C[Si](C)(CC#N)c1nnc(S(C)(=O)=O)cc1C[N+](=O)[O-], calculated (gas phase, atoms numbered as in the SMILES, hydrogens last, ±0.004 eV)

conformer: shape | ΔE (eV)
1: C1-Si2-C4-C5 -60°; C1-Si2-C7-N8 -52°; N9-C10-S11-C12 39°; C15-C16-C17-N18 -102°; C16-C17-N18-O19 134° | 0.000
2: C1-Si2-C4-C5 -57°; C1-Si2-C7-N8 -161°; N9-C10-S11-C12 -40°; C15-C16-C17-N18 -101°; C16-C17-N18-O19 135° | 0.001
3: C1-Si2-C4-C5 58°; C1-Si2-C7-N8 -172°; N9-C10-S11-C12 -38°; C15-C16-C17-N18 -104°; C16-C17-N18-O19 163° | 0.009
4: C1-Si2-C4-C5 -37°; C1-Si2-C7-N8 -114°; N9-C10-S11-C12 -44°; C15-C16-C17-N18 -87°; C16-C17-N18-O19 -37° | 0.025
5: C1-Si2-C4-C5 60°; C1-Si2-C7-N8 130°; N9-C10-S11-C12 -42°; C15-C16-C17-N18 -93°; C16-C17-N18-O19 9° | 0.030